Bond dissociation enthalpy by substituent, calculated (gas phase, 298.15 K, from a machine-learned potential, ±0.5 kcal/mol):

substituent: molecule | product | bond dissociation enthalpy (kcal/mol)
acetamido: CC(=O)Nc1ccccc1S(C)(=O)=O | CC(=O)Nc1c[c]ccc1S(C)(=O)=O + [H] | 112.8
trifluoromethyl: CS(=O)(=O)c1ccccc1C(F)(F)F | CS(=O)(=O)c1cc[c]cc1C(F)(F)F + [H] | 113.6
acetyl: CC(=O)c1ccccc1S(C)(=O)=O | CC(=O)c1c[c]ccc1S(C)(=O)=O + [H] | 113.1
tert-butyl: CC(C)(C)c1ccccc1S(C)(=O)=O | CC(C)(C)c1c[c]ccc1S(C)(=O)=O + [H] | 112.6
fluoro: CS(=O)(=O)c1ccccc1F | CS(=O)(=O)c1cc[c]cc1F + [H] | 113.3

dihydroxyboryl: CCC(O)(C#N)CB(O)O | CC[C](C#N)CB(O)O + [OH] | 85.6
4-cyanophenyl: CCC(O)(C#N)Cc1ccc(C#N)cc1 | CC[C](C#N)Cc1ccc(C#N)cc1 + [OH] | 86.7
vinyl: C=CCC(O)(C#N)CC | C=CC[C](C#N)CC + [OH] | 87.2
H: CCC(C)(O)C#N | CC[C](C)C#N + [OH] | 85.2
trimethylsilyl: CCC(O)(C#N)C[Si](C)(C)C | CC[C](C#N)C[Si](C)(C)C + [OH] | 82.8

isopropyl: CC(C)c1cocc1C1CC1 | CC(C)c1co[c]c1C1CC1 + [H] | 119.2
formyl: O=Cc1cocc1C1CC1 | O=Cc1co[c]c1C1CC1 + [H] | 120.2
hydroxymethyl: OCc1cocc1C1CC1 | OCc1co[c]c1C1CC1 + [H] | 119.7
dimethylamino: CN(C)c1cocc1C1CC1 | CN(C)c1co[c]c1C1CC1 + [H] | 118.9
methyl: Cc1cocc1C1CC1 | Cc1co[c]c1C1CC1 + [H] | 119.4